# Geometry and vibrations (computed, gas phase, Å, at the energy minimum)

## C#CCCN(C)/C=C\CC#N, C9H12N2

Frequencies (harmonic, cm-1): 32, 46, 58, 96, 144, 167, 174, 245, 251, 307, 343, 361, 374, 414, 444, 561, 583, 640, 657, 670, 744, 801, 834, 915, 944, 956, 964, 1024, 1034, 1079, 1092, 1151, 1175, 1217, 1268, 1275, 1290, 1327, 1353, 1377, 1406, 1437, 1465, 1480, 1484, 1508, 1512, 1513, 1706, 2176, 2290, 2967, 2970, 3054, 3055, 3091, 3100, 3105, 3123, 3137, 3143, 3202, 3462
Zero-point energy: 119.8 kcal/mol
Entropy at 298.15 K (vibrations below 60 cm^-1 counted as 60): 459.4 J/(mol K)
Rotational constants (GHz): 1.219, 0.914, 0.651

23
C9H12N2
C 0.918 -1.827 2.319
C -0.375 2.317 0.717
H -2.147 0.575 -0.039
H 1.353 0.513 -2.956
H 1.320 -1.106 -0.335
H 2.397 -1.368 -1.706
C 0.417 1.214 -1.236
H 0.491 2.968 0.638
H 0.302 2.203 -1.672
H -1.495 0.270 2.332
C -1.187 0.095 0.195
C 1.044 0.272 -1.949
C 1.379 -1.096 -1.424
C 0.483 -2.136 -1.940
H -1.047 -0.705 -0.527
H -2.131 -1.192 1.614
N -0.246 -2.936 -2.349
H -0.569 2.153 1.774
H 1.789 -2.360 2.612
H -1.245 2.826 0.279
N -0.094 1.052 0.061
C -1.282 -0.506 1.597
C -0.075 -1.225 1.995

## NC(=O)[C@@H]1NC[C@@H]2CCCOCC[C@@H]2[C@@H]2OCC[C@@]12C(F)(F)F, C15H23F3N2O3

Frequencies (harmonic, cm-1): 36, 68, 78, 87, 107, 129, 132, 147, 164, 181, 188, 202, 217, 237, 261, 271, 282, 290, 313, 332, 352, 370, 387, 406, 413, 438, 465, 483, 518, 530, 533, 554, 567, 585, 612, 622, 650, 699, 732, 756, 767, 776, 805, 830, 837, 864, 880, 890, 925, 938, 967, 971, 989, 1008, 1031, 1034, 1053, 1055, 1067, 1089, 1102, 1109, 1117, 1129, 1142, 1152, 1164, 1179, 1191, 1197, 1216, 1226, 1235, 1242, 1257, 1267, 1271, 1289, 1302, 1312, 1321, 1325, 1336, 1342, 1353, 1359, 1370, 1382, 1384, 1390, 1393, 1400, 1405, 1414, 1418, 1427, 1438, 1465, 1477, 1480, 1497, 1504, 1505, 1512, 1515, 1523, 1536, 1594, 1764, 2914, 2982, 2997, 2998, 3005, 3010, 3026, 3046, 3048, 3050, 3057, 3061, 3073, 3074, 3104, 3106, 3108, 3114, 3127, 3158, 3542, 3581, 3724
Zero-point energy: 244.5 kcal/mol
Entropy at 298.15 K (vibrations below 60 cm^-1 counted as 60): 603.6 J/(mol K)
Rotational constants (GHz): 0.466, 0.203, 0.177

46
C15H23F3N2O3
H 1.921 0.220 0.978
H -0.821 3.519 2.409
C 0.084 3.770 1.844
H -1.983 1.077 -0.280
C -1.230 1.570 0.331
F -2.433 -0.864 -1.888
H -2.229 3.483 0.467
O -0.261 0.814 -2.296
C 0.878 0.411 1.260
H -0.559 -2.257 -3.243
C -0.174 -0.093 -3.397
C -1.661 -1.574 -1.055
C 0.075 -1.491 -2.804
H 1.603 0.949 3.185
C 0.242 -0.894 1.743
F -2.104 -1.316 0.179
C 0.312 0.161 -1.186
C -1.317 3.064 0.028
O -0.190 3.808 0.456
F -1.941 -2.868 -1.288
H 0.779 1.910 -0.219
H -0.405 -4.186 0.719
N 0.469 -2.152 1.015
H -0.829 -0.726 1.836
N 0.160 -4.551 -0.028
H 1.103 -1.807 -2.949
H 0.602 -1.087 2.755
H 1.750 -1.864 -0.671
H -1.351 3.212 -1.049
H 0.369 4.787 2.116
H -1.109 -0.031 -3.949
O 1.285 -4.004 -1.915
C 0.738 -2.205 -0.419
C 0.739 -3.675 -0.878
H -0.086 1.306 2.972
C -0.173 -1.310 -1.286
H 1.222 -2.650 1.469
C 0.887 1.359 2.470
H 1.629 3.224 3.175
H 1.397 0.056 -1.353
C 0.179 1.036 0.044
H 0.647 0.206 -4.050
C 1.229 2.833 2.236
H 2.027 2.939 1.497
H -1.507 1.385 1.370
H 0.033 -5.492 -0.351

## NC(=O)[C@@H]1NC[C@@H]2CCCOCC[C@H]2[C@H]2OCC[C@]21C(F)(F)F, C15H23F3N2O3

Frequencies (harmonic, cm-1): 31, 40, 51, 74, 76, 89, 122, 134, 141, 159, 177, 213, 238, 258, 262, 278, 311, 315, 326, 331, 340, 359, 382, 390, 403, 445, 476, 494, 502, 533, 539, 585, 589, 598, 619, 658, 670, 691, 722, 728, 759, 779, 815, 829, 851, 876, 896, 901, 922, 942, 961, 977, 1002, 1008, 1029, 1031, 1041, 1056, 1070, 1102, 1105, 1106, 1121, 1129, 1132, 1150, 1157, 1170, 1182, 1196, 1198, 1222, 1230, 1235, 1262, 1264, 1269, 1273, 1299, 1311, 1323, 1326, 1337, 1346, 1348, 1356, 1367, 1372, 1378, 1390, 1394, 1396, 1400, 1404, 1411, 1420, 1428, 1450, 1484, 1485, 1498, 1499, 1500, 1506, 1528, 1534, 1547, 1580, 1756, 2982, 2991, 3004, 3013, 3021, 3028, 3034, 3037, 3041, 3051, 3054, 3072, 3074, 3081, 3084, 3085, 3100, 3102, 3127, 3173, 3577, 3603, 3729
Zero-point energy: 244.5 kcal/mol
Entropy at 298.15 K (vibrations below 60 cm^-1 counted as 60): 615.1 J/(mol K)
Rotational constants (GHz): 0.465, 0.183, 0.170

46
C15H23F3N2O3
F 2.935 -0.974 0.689
H -0.212 -3.445 2.029
C -0.565 0.573 -1.029
C -1.953 2.779 -1.376
H -2.470 2.398 -0.497
H -2.732 3.025 -2.100
H 0.285 -2.171 3.163
C 0.258 0.909 0.237
C 0.460 3.495 0.524
H -1.241 2.260 1.052
F 2.395 -1.368 2.722
C 0.148 -0.214 1.297
O 0.078 -4.536 0.195
H -2.167 -2.190 1.378
H -1.555 1.205 -2.779
N 1.494 -4.011 -1.491
C -1.190 4.077 -1.072
H 0.661 0.160 2.191
C -1.504 -1.684 2.083
O -1.238 -0.367 1.594
C 2.151 -1.755 1.465
H -1.470 0.076 -0.669
C 0.641 -3.704 -0.496
H 1.625 -4.978 -1.721
H 1.778 -3.272 -2.110
H 0.853 0.207 -2.606
C 0.195 -0.386 -1.966
H 1.887 -1.007 -1.034
H -0.159 2.188 -2.402
C -0.156 -2.375 2.190
H -1.210 4.716 -1.953
C -0.157 2.188 0.993
O 0.184 3.878 -0.803
C -1.032 1.705 -1.960
F 2.611 -3.000 1.341
H -0.530 -0.868 -2.627
H 0.176 2.088 2.030
H -0.695 -2.100 -0.453
C 0.386 -2.194 -0.322
H 1.547 3.424 0.580
C 0.673 -1.660 1.104
H 1.316 1.017 -0.028
H -1.657 4.627 -0.247
H 0.138 4.291 1.207
H -2.009 -1.613 3.044
N 1.029 -1.416 -1.368